**Isomers of C13H19OP, computed (isolated molecules, 298.15 K, ±1 kJ/mol)**

isomer: relative enthalpy (kJ/mol)
CP(C)(=O)C/C=C/CCc1ccccc1: 0.0
CP(C)(=O)C/C=C\CCc1ccccc1: 3.0